Fish of single atoms of H, H14, calculated

Start (Å):
H 2.46 0.58 0.03
H 1.37 1.17 0.05
H 0.17 1.72 -0.15
H -0.77 1.26 0.03
H -1.80 0.17 0.06
H -2.69 -0.59 -0.01
H -3.54 -1.23 -0.01
H -3.49 0.03 0.07
H -3.75 1.36 -0.01
H -2.65 0.59 0.03
H -0.76 -1.09 0.06
H 0.31 -1.64 0.02
H 1.29 -1.33 0.08
H 2.43 -0.48 0.04

Relaxed: 7 H2 (hydrogen)
Energy released: 1248 kJ/mol, ±2%

Relaxed positions (Å):
H (3.00, 1.79, 0.10); H (3.63, 2.18, 0.11); H (0.47, 3.02, -0.29); H (-0.24, 2.80, -0.27); H (-2.03, 0.51, 0.07); H (-3.60, -2.02, -0.02); H (-4.02, -2.62, -0.02); H (-5.60, 0.10, 0.13); H (-5.83, 0.81, 0.15); H (-2.70, 0.82, 0.10); H (-0.61, -2.25, 0.03); H (0.00, -1.83, -0.04); H (2.92, -1.74, 0.13); H (3.20, -1.05, 0.13)

* * *

House of single atoms of Al, Al16

Start (Å):
Al (-3.84, 0.05, -0.00); Al (-2.00, 0.02, -0.02); Al (-0.29, 0.02, -0.06); Al (1.64, -0.00, -0.04); Al (3.33, -0.08, 0.13); Al (4.00, 1.29, 0.01); Al (3.88, 3.08, -0.00); Al (3.73, 4.98, -0.11); Al (2.83, 6.36, -0.07); Al (1.39, 7.52, -0.00); Al (0.15, 8.70, 0.01); Al (-1.00, 7.93, -0.03); Al (-2.43, 6.72, -0.06); Al (-3.55, 5.31, 0.02); Al (-3.92, 3.57, 0.07); Al (-3.94, 1.80, -0.01)

Relaxed: Al16
Energy released: 2083 kcal/mol, ±2%

Relaxed positions (Å):
Al -2.22 0.60 -1.05
Al -0.97 1.88 1.03
Al -0.05 2.21 -1.54
Al 1.60 1.57 0.46
Al 4.14 2.38 0.16
Al 2.22 3.72 -1.12
Al 2.32 2.72 2.76
Al 3.15 4.70 1.21
Al 0.50 4.11 1.23
Al -0.14 4.82 -1.52
Al 1.54 6.42 0.15
Al -0.97 6.68 0.16
Al -2.12 4.27 0.69
Al -2.78 5.81 -1.50
Al -2.50 3.24 -1.77
Al -3.78 2.14 0.50

* * *

House of single atoms of Na, Na16

Start (Å):
Na (-6.13, -0.02, -0.01); Na (-3.31, 0.02, -0.12); Na (-0.41, -0.03, -0.07); Na (2.42, 0.12, -0.07); Na (5.27, 0.04, -0.04); Na (6.03, 2.11, -0.11); Na (6.11, 4.98, -0.05); Na (5.96, 7.72, 0.08); Na (4.14, 9.88, -0.06); Na (2.29, 11.84, 0.05); Na (0.28, 13.84, 0.03); Na (-1.74, 12.32, 0.11); Na (-3.72, 10.30, 0.10); Na (-5.75, 8.26, 0.05); Na (-6.14, 5.62, -0.06); Na (-6.06, 2.93, -0.03)

Relaxed: Na16
Energy released: 104 kcal/mol, ±2%

Heated to 2200 K, 1.5 ps at each temperature: Na11, 2 Na2 and Na

* * *

Spiral of single atoms of Be and O, Be14O15

Start (Å):
O (-0.43, 0.76, 0.10); Be (-1.61, -0.09, -0.02); O (-1.31, -1.65, 0.10); Be (0.15, -2.32, -0.08); O (1.74, -1.95, 0.07); Be (2.82, -0.82, 0.08); O (3.10, 0.69, 0.13); Be (2.64, 2.11, -0.03); O (1.45, 3.17, -0.02); Be (0.20, 3.88, 0.01); O (-1.53, 3.79, 0.01); Be (-2.85, 3.02, 0.01); O (-4.15, 1.87, 0.14); Be (-4.53, 0.32, -0.01); O (-4.68, -1.34, -0.03); Be (-4.05, -2.80, -0.00); O (-3.11, -4.02, 0.05); Be (-1.73, -4.78, 0.05); O (-0.17, -5.34, 0.06); Be (1.46, -5.29, 0.01); O (2.77, -4.93, -0.06); Be (4.22, -3.98, 0.06); O (5.25, -2.86, -0.06); Be (5.90, -1.30, -0.02); O (6.19, 0.29, 0.05); Be (5.99, 1.82, -0.01); O (5.58, 3.46, 0.05); Be (4.51, 4.54, 0.01); O (3.36, 5.76, 0.02)

Relaxed: Be14O15
Energy released: 471 kcal/mol, ±2%